**Proton affinities (computed, gas phase, 298.15 K, ±0.5 kcal/mol)**

CC#CCC(=O)N(C)CCO

ion formed	atom	proton affinity (kcal/mol)
CC#CCC(=[OH+])N(C)CCO	O	224.3

CC#CCC(=O)N(C)CO

ion formed	atom	proton affinity (kcal/mol)
CC#CCC(=[OH+])N(C)CO	O	218.7